## Acidities, computed (isolated molecules, 298.15 K, ±0.5 kcal/mol)

### O=C(CCF)ON=CS

| ion formed | atom | deprotonation enthalpy (kcal/mol) |
| --- | --- | --- |
| O=C(CCF)ON=C[S-] | S | 324.7 |
| O=C([CH-]CF)ON=CS | C | 351.2 |

### O=C(CCF)ON=C[N+](=O)[O-]

| ion formed | atom | deprotonation enthalpy (kcal/mol) |
| --- | --- | --- |
| O=C([CH-]CF)ON=C[N+](=O)[O-] | C | 340.6 |